Deprotonation enthalpies of CC(=O)Oc1ccc2nc(CN)[nH]c2c1, computed (gas phase, 298.15 K, ±0.6 kcal/mol)

| ion formed | atom | deprotonation enthalpy (kcal/mol) |
| --- | --- | --- |
| CC(=O)Oc1ccc2nc(CN)[n-]c2c1 | N | 336.5 |
| [CH2-]C(=O)Oc1ccc2nc(CN)[nH]c2c1 | C | 362.1 |